Relaxed molecules, calculated positions (Å). Atoms in the order of the SMILES, hydrogens last

# COC/C=C\S

atom x y z
C1 0.384 1.041 -1.426
O2 -0.376 -0.135 -1.234
C3 -1.149 -0.096 -0.045
C4 -0.349 0.006 1.226
C5 0.676 -0.787 1.557
S6 1.378 -2.083 0.618
H7 1.148 1.151 -0.654
H8 0.860 0.956 -2.397
H9 -0.262 1.925 -1.416
H10 -1.856 0.738 -0.100
H11 -1.722 -1.024 -0.053
H12 -0.642 0.766 1.939
H13 1.169 -0.659 2.511
H14 0.741 -1.800 -0.526

Double bond: C4=C5

Angles: C1–O2–C3 113°, O2–C3–C4 115°, C3–C4–C5 125°, C4–C5–S6 128°

C4=C5 Z: C3 and S6 on the same side

# C=C[C@H](C[C@@H](C=C)C(F)F)OC

atom x y z
C1 -1.151 2.106 -0.835
C2 -1.494 0.890 -0.414
C3 -0.806 0.162 0.702
C4 -0.220 -1.160 0.233
C5 0.879 -0.993 -0.818
C6 2.066 -0.258 -0.268
C7 2.565 0.858 -0.794
C8 1.307 -2.355 -1.320
F9 0.246 -3.013 -1.861
F10 2.229 -2.226 -2.309
O11 -1.723 -0.171 1.734
C12 -2.163 0.957 2.460
H13 -0.333 2.645 -0.372
H14 -1.668 2.590 -1.650
H15 -2.316 0.357 -0.881
H16 -0.014 0.802 1.111
H17 0.176 -1.680 1.109
H18 -1.028 -1.771 -0.169
H19 0.489 -0.454 -1.685
H20 2.522 -0.680 0.623
H21 3.420 1.351 -0.355
H22 2.128 1.304 -1.678
H23 1.734 -2.993 -0.544
H24 -1.319 1.468 2.934
H25 -2.690 1.669 1.822
H26 -2.838 0.593 3.228

Double bonds: C1=C2, C6=C7

Angles: C1–C2–C3 124°, C2–C3–C4 112°, C2–C3–O11 111°, C4–C3–O11 106°, C3–C4–C5 113°, C4–C5–C6 112°, C4–C5–C8 109°, C6–C5–C8 110°, C5–C6–C7 124°, C5–C8–F9 110°, C5–C8–F10 110°, F9–C8–F10 107°, C3–O11–C12 113°

C3 [C@H]: H16, C4, O11 anticlockwise seen from C2
C5 [C@@H]: H19, C6, C8 clockwise seen from C4

# Nc1ccc([C@H](O)C(=O)Cc2ccncc2)cc1

atom x y z
N1 -3.565 -1.390 -0.250
C2 -2.182 -1.418 -0.088
C3 -1.357 -1.958 -1.075
C4 0.019 -2.009 -0.887
C5 0.600 -1.532 0.280
C6 2.098 -1.475 0.448
O7 2.526 -2.057 1.646
C8 2.554 -0.019 0.397
O9 3.201 0.441 1.313
C10 2.141 0.824 -0.790
C11 0.855 1.561 -0.493
C12 -0.257 1.427 -1.314
C13 -1.429 2.093 -0.976
N14 -1.563 2.868 0.102
C15 -0.481 3.002 0.876
C16 0.736 2.381 0.626
C17 -0.231 -1.022 1.279
C18 -1.601 -0.964 1.102
H19 -3.877 -1.381 -1.205
H20 -4.034 -0.691 0.301
H21 -1.796 -2.342 -1.988
H22 0.647 -2.428 -1.665
H23 2.561 -1.980 -0.412
H24 3.071 -1.388 2.085
H25 2.005 0.196 -1.670
H26 2.946 1.535 -0.977
H27 -0.226 0.796 -2.190
H28 -2.307 1.992 -1.601
H29 -0.596 3.637 1.745
H30 1.569 2.520 1.302
H31 0.207 -0.661 2.201
H32 -2.232 -0.557 1.880

Double bond: C8=O9
Aromatic bonds: C2:C3, C2:C18, C3:C4, C4:C5, C5:C17, C11:C12, C11:C16, C12:C13, C13:N14, N14:C15, C15:C16, C17:C18

Angles: N1–C2–C3 121°, N1–C2–C18 120°, C3–C2–C18 119°, C2–C3–C4 120°, C3–C4–C5 121°, C4–C5–C6 121°, C4–C5–C17 119°, C6–C5–C17 120°, C5–C6–O7 113°, C5–C6–C8 109°, O7–C6–C8 110°, C6–C8–O9 120°, C6–C8–C10 118°, O9–C8–C10 122°, C8–C10–C11 110°, C10–C11–C12 121°, C10–C11–C16 121°, C12–C11–C16 118°, C11–C12–C13 119°, C12–C13–N14 124°, C13–N14–C15 116°, N14–C15–C16 124°, C11–C16–C15 119°, C5–C17–C18 121°, C2–C18–C17 120°

C6 [C@H]: H23, O7, C8 anticlockwise seen from C5